Calculated conformers (gas phase, atoms numbered as in the SMILES, hydrogens last, machine-learned potential, ±0.1 kcal/mol)

**C=NCc1ccco1**

{"conformer": "1", "shape": "C1-N2-C3-C4 -114°; N2-C3-C4-C5 -109°", "relative_energy_kcal_per_mol": 0.00}
{"conformer": "2", "shape": "C1-N2-C3-C4 123°; N2-C3-C4-C5 0°", "relative_energy_kcal_per_mol": 0.27}

**C=NCc1cccs1**

{"conformer": "1", "shape": "C1-N2-C3-C4 -122°; N2-C3-C4-C5 135°", "relative_energy_kcal_per_mol": 0.00}
{"conformer": "2", "shape": "C1-N2-C3-C4 -124°; N2-C3-C4-C5 -8°", "relative_energy_kcal_per_mol": 0.45}
{"conformer": "3", "shape": "C1-N2-C3-C4 -119°; N2-C3-C4-C5 -56°", "relative_energy_kcal_per_mol": 0.68}